# Computed geometry (gas phase, Å, at the energy minimum)

24
C8H12O4
O 1.6667 2.6351 0.7060
C -1.7463 0.1109 1.0390
H -0.2640 2.8760 1.4639
H -2.8350 -1.5826 0.3053
H -0.6176 1.4103 -0.2116
O -1.3206 -0.9672 -0.9921
C -1.7230 -1.9170 -1.8835
C -2.0516 -0.8537 0.1798
H 0.7053 0.2005 2.2513
H -0.8725 -0.9185 -3.5553
H -2.3147 0.1848 1.9549
H 0.8922 -0.3941 0.6116
O -0.9437 2.2225 1.6608
H -1.1645 -2.6606 -3.7874
H 0.1937 -2.0859 -2.7883
H 3.3343 0.4462 2.1483
C 0.7075 0.5072 1.2013
H 3.9767 1.7048 1.0601
C 3.2417 0.9139 1.1681
C 1.8547 1.4696 0.9945
H 3.4205 0.1374 0.4240
C -0.8355 -1.9005 -3.0887
C -0.6479 1.1077 0.8394
O -2.6562 -2.6470 -1.7012

Structure: CC(=O)C[C@H](O)/C=C\OC(C)=O

26
C8H15O2P
H -0.3155 2.6748 2.0578
H 0.8012 1.1905 0.7695
C -0.2644 1.3938 0.6354
O -0.5877 2.6807 1.1334
H -2.1233 0.4810 1.2470
C 0.4920 -2.0372 -2.2794
C -1.3061 -0.9094 3.6117
H 1.9389 0.0105 -3.7286
H -0.3984 0.7207 -2.7874
C 2.4404 -0.1023 -2.7661
H -1.1144 -0.7902 4.6732
H -0.3494 -2.3964 -1.6887
C -1.0493 0.3108 1.3696
C -0.0433 0.6272 -1.7632
H -0.8404 -1.8279 3.2533
C -0.6024 1.3995 -0.8259
H 0.1390 -1.7832 -3.2801
H -0.8342 -0.6699 0.9374
O -0.0880 1.1220 3.3995
H 2.9145 0.8407 -2.4998
P 1.2650 -0.5930 -1.4417
H 1.2225 -2.8421 -2.3553
H -1.3888 2.0979 -1.0936
C -0.7479 0.2616 2.8506
H 3.2169 -0.8615 -2.8574
H -2.3769 -0.9985 3.4291

Structure: CC(=O)C[C@H](O)/C=C\P(C)C

19
C6H10O2S
C 0.7575 1.1183 -1.4665
H 2.1173 2.3083 -2.6041
C -0.8523 -1.3053 1.0474
O -1.7329 0.6783 0.0862
H -0.9061 -3.0803 3.1186
H 1.3532 -0.5896 -0.3395
H -0.1772 -2.1531 1.0037
C -0.7941 -0.3568 -0.1102
H -1.7005 1.2080 -0.7180
H -1.0387 -0.9077 -1.0274
H -2.3413 -0.2903 2.1120
C 0.6134 0.2121 -0.2650
C -1.6717 -1.1387 2.0842
C 2.1509 1.5585 -1.8203
S -1.8205 -2.1756 3.4869
O -0.2069 1.4762 -2.1139
H 2.7237 0.6961 -2.1627
H 0.8687 0.7894 0.6283
H 2.6575 1.9522 -0.9397

Structure: CC(=O)C[C@H](O)/C=C/S

19
C6H10O2S
C 0.0452 -0.4830 -1.7958
C -0.2945 0.8731 2.6344
H -0.5350 -1.5709 -3.5383
C 0.7319 0.7107 1.7978
H -0.7696 -0.8467 0.1410
H 1.7111 0.4808 2.1972
C 0.6338 0.7985 0.3089
H -1.5684 -1.8423 -2.1136
H 0.0195 -2.5850 -2.1799
H -0.1057 1.5629 0.0402
O 0.3988 0.4865 -2.4376
O 1.9119 1.1654 -0.1761
H -2.4339 1.5285 3.2646
H -0.1666 0.7763 3.7018
H 0.9113 -1.3101 -0.0417
S -1.9315 1.1952 2.0737
C 0.1844 -0.5317 -0.2909
H 1.8025 1.2879 -1.1253
C -0.5453 -1.6959 -2.4605

Structure: CC(=O)C[C@H](O)/C=C\S

23
C7H12O3S
C -0.9686 -2.4709 0.9768
O 1.5845 -1.0680 0.3841
H -1.7109 -0.9204 -0.2888
H 2.2223 3.7245 0.1974
H 2.3195 1.1152 -0.3239
H 0.4286 3.6381 0.1671
C -2.3059 -2.8187 1.5683
H 0.4746 -1.7136 -1.2286
H 1.2874 4.9039 -0.7620
O -0.0352 -3.2486 1.0083
C -0.8385 -1.1035 0.3432
H -2.6495 -2.0190 2.2239
H -0.8702 -0.3574 1.1427
H -0.3384 0.6461 -1.7832
C 1.4501 1.2890 -0.9436
O 0.0460 2.8872 -2.4860
H -3.0392 -2.9144 0.7665
H -2.2395 -3.7535 2.1152
C 1.3251 3.8800 -0.3994
C 0.4545 -0.9395 -0.4508
H 1.5391 -1.9629 0.7394
S 1.3802 2.8119 -1.8458
C 0.4838 0.3946 -1.1208

Structure: CC(=O)C[C@H](O)/C=C/[S@](C)=O

23
C7H12O3S
C 0.9493 0.4865 -2.1099
H 1.8194 -0.3643 1.0038
H 0.7495 -2.4298 0.1267
H -2.2118 -2.3354 1.8624
H 0.3316 2.8738 -0.7285
C 0.9499 -0.2888 0.3490
O 0.7578 -2.1324 2.7182
H -0.7581 -1.5132 -0.1007
H 2.3982 -0.6836 -1.2430
O -1.5464 0.8310 -1.1737
C -1.5602 -1.6590 2.4167
H -1.8793 -0.6424 2.1836
C -0.1405 -1.8343 1.9621
H -0.6008 0.8597 0.2754
H 1.4631 0.4686 -3.0638
S -0.6198 1.3125 -2.2433
O 0.2144 0.8185 0.8112
C 1.4674 -0.1559 -1.0590
C 0.1536 -1.5923 0.4920
H -1.6423 -1.8461 3.4826
H 0.6993 3.2819 -2.4392
C -0.0634 2.9453 -1.7394
H -0.9310 3.5993 -1.7830

Structure: CC(=O)C[C@H](O)/C=C\[S@](C)=O